**Computed conformers (isolated molecules, atoms numbered as in the SMILES, hydrogens last, ±0.1 kcal/mol)**

NC(=O)OB(O)[C@H]1CC[C@@H](CB(O)O)CC1

| conformer | shape | energy above the lowest (kcal/mol) |
| --- | --- | --- |
| 1 | H17-N1-C2-O3 -179°; N1-C2-O4-B5 180°; C2-O4-B5-O6 0°; O4-B5-O6-H19 0°; O4-B5-C7-C8 66°; B5 on C7 equatorial; C11 on C10 axial; hydrogen bond O6-H···O3 1.83 Å | 0.00 |
| 2 | H17-N1-C2-O3 -2°; N1-C2-O4-B5 180°; C2-O4-B5-O6 -1°; O4-B5-O6-H19 0°; O4-B5-C7-C8 172°; B5 on C7 equatorial; C11 on C10 axial; hydrogen bond O6-H···O3 1.83 Å | 0.15 |
| 3 | H17-N1-C2-O3 180°; N1-C2-O4-B5 180°; C2-O4-B5-O6 0°; O4-B5-O6-H19 -1°; O4-B5-C7-C8 -162°; B5 on C7 axial; C11 on C10 equatorial; hydrogen bond O6-H···O3 1.83 Å | 0.46 |
| 4 | H17-N1-C2-O3 -11°; N1-C2-O4-B5 154°; C2-O4-B5-O6 167°; O4-B5-O6-H19 -4°; O4-B5-C7-C8 98°; B5 on C7 equatorial; C11 on C10 axial | 5.06 |
| 5 | H17-N1-C2-O3 -15°; N1-C2-O4-B5 59°; C2-O4-B5-O6 -6°; O4-B5-O6-H19 -3°; O4-B5-C7-C8 123°; B5 on C7 equatorial; C11 on C10 axial | 11.26 |

C#CC/C=C/S[C@@H](C=C)[C@@H]1CO1

| conformer | shape | energy above the lowest (kcal/mol) |
| --- | --- | --- |
| 1 | C2-C3-C4-C5 -4°; C4-C5-S6-C7 -143°; C5-S6-C7-C8 -62°; S6-C7-C8-C9 121°; S6-C7-C10-C11 147° | 0.00 |
| 2 | C2-C3-C4-C5 -126°; C4-C5-S6-C7 -143°; C5-S6-C7-C8 162°; S6-C7-C8-C9 123°; S6-C7-C10-C11 150° | 0.68 |
| 3 | C2-C3-C4-C5 -2°; C4-C5-S6-C7 -179°; C5-S6-C7-C8 165°; S6-C7-C8-C9 122°; S6-C7-C10-C11 152° | 0.70 |
| 4 | C2-C3-C4-C5 -123°; C4-C5-S6-C7 -134°; C5-S6-C7-C8 -61°; S6-C7-C8-C9 122°; S6-C7-C10-C11 147° | 0.79 |
| 5 | C2-C3-C4-C5 120°; C4-C5-S6-C7 -149°; C5-S6-C7-C8 162°; S6-C7-C8-C9 121°; S6-C7-C10-C11 151° | 0.87 |

C#CC/C=C/S[C@@H](C=C)[C@H]1CO1

| conformer | shape | energy above the lowest (kcal/mol) |
| --- | --- | --- |
| 1 | C2-C3-C4-C5 -4°; C4-C5-S6-C7 -147°; C5-S6-C7-C8 -61°; S6-C7-C8-C9 124°; S6-C7-C10-C11 91° | 0.00 |
| 2 | C2-C3-C4-C5 7°; C4-C5-S6-C7 143°; C5-S6-C7-C8 166°; S6-C7-C8-C9 128°; S6-C7-C10-C11 94° | 0.14 |
| 3 | C2-C3-C4-C5 119°; C4-C5-S6-C7 -143°; C5-S6-C7-C8 -60°; S6-C7-C8-C9 126°; S6-C7-C10-C11 90° | 0.94 |
| 4 | C2-C3-C4-C5 0°; C4-C5-S6-C7 175°; C5-S6-C7-C8 70°; S6-C7-C8-C9 3°; S6-C7-C10-C11 91° | 1.75 |